**Computed geometry (isolated molecules, Å, at the energy minimum)**

37
C15H18N2OS
C -0.1738 -0.4761 -2.1946
H 1.4992 -0.2391 3.6070
O -1.8976 -0.7038 0.9567
H -2.1172 -2.6719 -0.5032
H 2.7849 -0.0297 1.5550
C 0.7191 1.6091 2.6891
H 0.2913 2.6667 0.7990
C -1.4607 -2.3052 -1.2792
C 0.9541 0.0818 2.7215
C -1.6908 -0.1659 -0.1119
H 2.0098 2.5229 1.1808
H 2.2277 -0.1208 -1.0109
C 1.7058 -0.2127 1.4335
N 0.5848 -4.1700 -5.2290
N 1.1021 0.7406 0.5050
H -1.4415 1.9547 -0.1815
H -0.8849 1.6487 4.1373
C 1.0406 2.0037 1.2351
C -0.1993 -2.6375 -3.2899
H 0.9392 -0.9448 -3.9646
H -1.4237 1.5021 2.4681
H -3.0685 1.3937 0.2438
S 0.5517 1.1424 -2.1419
H 2.4648 1.6305 -0.8534
H -1.3820 -4.1664 -2.3498
C 1.7294 0.8195 -0.7810
C -0.6916 1.9828 3.1176
C -1.0591 -0.9669 -1.2214
C 0.2485 -1.3198 -3.2229
H -0.8449 3.0618 3.0821
C 0.2353 -3.4836 -4.3642
C -1.0497 -3.1397 -2.3039
H -2.4844 1.3326 -1.4466
H 1.4317 2.1056 3.3486
C -2.2099 1.2183 -0.3999
H 1.5657 -1.2307 1.0710
H -0.0060 -0.4329 2.6982

Structure: CC(=O)c1ccc(C#N)cc1SCN1CC[C@H](C)C1

34
C15H12N4O3
C 3.2961 -5.6946 -0.9718
N 1.5726 -3.4949 -1.3014
C -0.5447 -0.4500 -0.9653
O -1.2458 -0.5507 -1.9521
C -2.1904 2.0689 -1.2676
H -2.1025 6.7353 1.7270
H 3.9881 -6.4628 -0.6433
H -1.2588 4.5520 2.6025
H -2.3528 1.3320 -2.0334
C 0.7587 -2.4677 -1.5299
N -0.5106 0.6544 -0.1522
C 1.7048 -2.8034 0.9980
C 0.3804 -1.5500 -0.5484
C 2.0328 -3.6522 -0.0551
H -3.2567 5.1610 -0.2879
O -2.5175 5.8867 1.9014
O 3.3750 -5.0154 1.3154
H 0.1714 0.6414 0.5886
H 3.7302 -5.0974 -1.7716
N -1.4621 4.9666 1.7011
H 0.3795 -2.3485 -2.5355
N 0.6070 2.2428 2.6372
C -1.7745 4.0058 0.7317
C 2.9502 -4.8194 0.1961
H 2.3908 -6.1426 -1.3786
H 2.1069 -3.0022 1.9796
C -2.6971 4.2407 -0.2812
C -0.1433 2.5217 1.7967
C -1.2671 1.8239 -0.2555
H -3.6112 3.4557 -2.0384
C -2.8892 3.2715 -1.2555
C -1.0682 2.7947 0.7462
H 0.5826 -1.0729 1.5576
C 0.8653 -1.7305 0.7454

Structure: CC(=O)c1ccc(C(=O)Nc2cccc(NO)c2C#N)cn1

42
C16H19N3O3Si
C -0.7554 -0.4102 2.3420
Si 0.9124 0.2250 -2.6829
C -1.5576 1.3473 -1.4516
H 2.6883 -0.4397 -1.0309
H 0.7712 -3.6980 2.6276
C 1.0708 -1.0626 4.7103
C -1.0148 0.1856 1.0090
H 1.7144 -4.7552 4.7242
N 0.9470 0.3073 4.8050
H -0.4077 -0.1641 -4.7720
C -0.1455 0.0033 -0.0677
O -1.4568 -0.2642 3.3100
N 1.5882 -1.6876 5.7686
H -3.2116 3.1529 -3.9263
C -2.1655 0.9504 0.8585
C -0.3837 0.5720 -1.3237
C 1.8519 1.7606 -3.1758
H 2.2798 2.2369 -2.2919
C 2.1841 -0.9025 -1.8807
C -3.1468 2.7959 -2.9039
C -1.8787 1.9952 -2.7590
H 0.0585 0.6594 4.4833
H 1.2367 2.4860 -3.7003
H -4.0191 2.1860 -2.6713
C 0.2234 -0.7556 -4.1150
H -3.1442 3.6449 -2.2206
H -0.3545 -1.6066 -3.7497
H 2.6826 1.4785 -3.8262
H -3.3209 2.1234 -0.4918
H 2.9506 -1.1343 -2.6233
C 0.9829 -3.1178 3.5133
H 1.7584 -1.8514 -1.5496
O 0.3799 -1.1500 2.3538
O -1.1159 1.8754 -3.6980
H -2.8317 1.0835 1.6982
C -2.4288 1.5264 -0.3735
H 1.0540 -1.1561 -4.7001
C 0.7614 -1.7693 3.5334
H 1.1686 0.6169 5.7396
C 1.5150 -3.6954 4.6674
N 1.8220 -2.9960 5.7498
H 0.7370 -0.5961 0.0917

Structure: CC(=O)c1ccc(C(=O)Oc2ccnnc2N)cc1[Si](C)(C)C

29
C10H13BrN2O3
H 2.5041 -3.9203 2.6265
H 2.2711 -1.6209 -1.5249
H 0.9888 0.3415 -2.3716
H 0.4915 2.4508 -2.6261
H -0.8327 1.3812 -3.1508
H 0.8439 -3.2660 2.5462
C -0.8721 1.8266 -1.0566
C 1.3858 -1.4904 0.4092
H 2.1565 -2.2208 3.0441
H -2.6670 1.4920 0.1368
N 0.5381 -0.8636 1.2391
O -2.7635 0.4425 -1.6490
C 0.8529 0.0138 -1.3529
C -0.0429 0.6799 -0.5314
O -0.8948 0.2313 3.0179
C -0.5593 2.2055 -2.4928
H -2.9051 2.4359 -1.3408
H -1.1522 3.0748 -2.7672
N -1.0560 0.7165 1.7034
O 2.9169 -3.2679 0.2412
H -1.0093 1.7286 1.7427
C 2.1421 -2.6683 0.9560
C 1.5781 -1.0856 -0.8951
Br -0.4797 3.4515 0.0273
C 1.8998 -3.0515 2.3878
H -2.5978 -0.3339 -1.1096
C -0.1552 0.1759 0.7942
C -2.3829 1.5848 -0.9081
H -0.1992 -0.4438 2.9046

Structure: CC(=O)c1ccc([C@](C)(Br)CO)c(NO)n1

30
C12H10F3N3OS
H -1.2018 -0.1318 3.0717
C -1.8075 0.0542 2.1866
F -4.8518 -0.9165 -2.0285
F -3.0800 -1.2184 -3.2055
C -3.8674 -0.2897 -2.6686
S -3.0404 2.3107 -1.9780
H -0.7570 1.8550 1.6384
H 6.1520 -0.9462 0.2878
C 0.2843 0.2411 0.8189
C -1.8450 1.1882 -0.0430
H -2.0897 -0.8999 1.7453
C 0.3364 -0.9911 0.1511
N 2.5810 0.3953 0.9401
H 5.1827 0.5388 0.0538
C 2.6830 -0.7704 0.3122
H -0.5762 -1.4859 -0.1487
H -2.7176 0.5707 2.4871
F -4.4109 0.4156 -3.6653
C -3.1002 0.6143 -1.7468
N 1.3761 0.9057 1.1948
C -2.0602 2.4248 -0.5860
C 4.0741 -1.2817 0.0632
C 1.5771 -1.5139 -0.1119
O 4.2200 -2.3459 -0.5008
C -1.0241 0.9024 1.1823
C 5.2237 -0.4397 0.5293
H 1.7306 -2.4532 -0.6219
H 5.1459 -0.2637 1.6008
H -1.6872 3.3734 -0.2392
N -2.4500 0.1577 -0.7192

Structure: CC(=O)c1ccc([C@H](C)c2csc(C(F)(F)F)n2)nn1

38
C12H15F3N4O4
H 0.4430 -1.2675 1.4336
H -5.7311 -1.0005 -0.6244
H -5.5954 0.5413 0.2609
H 1.0568 1.0918 1.9567
C 1.1283 -2.1163 -0.5534
H 0.4214 3.4101 0.3200
O 2.1385 -0.5198 -2.2773
H 1.2792 -3.1844 -0.6670
H -4.0213 1.4920 2.1186
C -3.0728 1.2988 1.6471
H 2.0441 -2.0649 1.4499
C 2.0085 -0.2958 0.1712
H 1.9001 3.0797 0.9912
C -5.1894 -0.4624 0.1466
N 1.1410 0.7710 -0.1041
F 3.9736 -1.3341 -3.2384
C 0.6050 1.5197 1.0574
C 2.2619 -1.2033 -1.0377
F 2.3931 -0.4710 -4.4189
N 3.3373 0.1533 0.8376
N -1.5232 0.4808 0.2873
H -5.3083 -0.9789 1.0993
O 3.5503 1.3509 0.9394
H 0.1778 -1.8272 -0.9947
F 2.1238 -2.3922 -3.4745
C -3.7299 -0.4149 -0.2161
O -3.2655 -1.0829 -1.1283
H 3.2363 -1.6809 -0.9537
N 0.9039 2.9256 1.0642
H 1.5134 1.3957 -0.8054
C 1.3314 -1.5021 0.8553
O 4.0978 -0.7299 1.1945
C -1.8248 1.8570 1.9970
H -1.0944 -0.0011 -0.4846
C 2.6512 -1.1730 -3.3347
C -2.8593 0.4447 0.5754
C -0.8837 1.3271 1.1289
H -1.6185 2.5636 2.7813

Structure: CC(=O)c1ccc([C@H](N)N[C@@]2([N+](=O)[O-])CC[C@H]2OC(F)(F)F)[nH]1